Vibrations (computed, isolated molecules, harmonic)

CC(C)(C)CC(=O)/C=C(/O)c1ccc(Cl)cc1, C14H17ClO2:

Frequencies (harmonic, cm-1): 13, 25, 36, 54, 75, 114, 157, 178, 210, 213, 241, 254, 280, 291, 297, 312, 318, 370, 392, 409, 417, 425, 438, 444, 466, 550, 605, 627, 647, 668, 730, 745, 785, 797, 842, 851, 870, 917, 929, 951, 953, 964, 970, 973, 985, 1035, 1040, 1058, 1100, 1121, 1124, 1147, 1198, 1211, 1233, 1256, 1275, 1289, 1314, 1323, 1329, 1345, 1402, 1408, 1427, 1432, 1438, 1479, 1486, 1489, 1492, 1512, 1514, 1522, 1531, 1611, 1643, 1669, 1737, 3022, 3024, 3031, 3036, 3095, 3096, 3102, 3103, 3106, 3109, 3119, 3182, 3190, 3210, 3215, 3225, 3810
Zero-point energy: 7.603 eV
Entropy at 298.15 K (vibrations below 60 cm^-1 counted as 60): 558.8 J/(mol K)
Rotational constants (GHz): 0.889, 0.178, 0.163

C=C/C=C/[C@H](O)S, C5H8OS:

Frequencies (harmonic, cm-1): 64, 137, 169, 175, 280, 291, 330, 355, 412, 489, 601, 666, 708, 855, 919, 926, 957, 980, 1005, 1036, 1132, 1192, 1230, 1286, 1316, 1322, 1331, 1407, 1459, 1653, 1707, 2698, 3012, 3148, 3157, 3173, 3186, 3245, 3837
Zero-point energy: 3.214 eV
Entropy at 298.15 K (vibrations below 60 cm^-1 counted as 60): 377.2 J/(mol K)
Rotational constants (GHz): 5.275, 0.919, 0.838

CN1C[C@H](OC(F)(F)F)[C@@H]([N+](=O)[O-])S1, C5H7F3N2O3S:

Frequencies (harmonic, cm-1): 37, 41, 47, 74, 107, 154, 192, 218, 235, 286, 301, 356, 407, 422, 461, 478, 556, 605, 633, 642, 659, 674, 727, 782, 814, 871, 909, 953, 992, 1007, 1055, 1090, 1125, 1163, 1180, 1202, 1232, 1267, 1292, 1293, 1318, 1328, 1364, 1394, 1404, 1456, 1477, 1500, 1513, 1616, 3037, 3073, 3116, 3127, 3139, 3148, 3161
Zero-point energy: 3.888 eV
Entropy at 298.15 K (vibrations below 60 cm^-1 counted as 60): 482.6 J/(mol K)
Rotational constants (GHz): 0.813, 0.507, 0.376

N#CC=C=CB(O)O, C4H4BNO2:

Frequencies (harmonic, cm-1): 47, 66, 130, 168, 326, 365, 406, 422, 525, 534, 585, 632, 649, 750, 800, 886, 951, 1023, 1035, 1098, 1217, 1351, 1404, 1469, 1999, 2282, 3159, 3182, 3857, 3866
Zero-point energy: 2.181 eV
Entropy at 298.15 K (vibrations below 60 cm^-1 counted as 60): 379.0 J/(mol K)
Rotational constants (GHz): 5.642, 0.876, 0.818

C=C[C@H](O/C=C\C(=O)OC)c1ccc(C)cc1, C14H16O3:

Frequencies (harmonic, cm-1): 7, 15, 27, 42, 54, 68, 81, 123, 151, 168, 176, 194, 211, 266, 320, 325, 366, 378, 384, 408, 417, 509, 554, 589, 615, 648, 656, 735, 747, 785, 799, 814, 830, 856, 866, 918, 962, 965, 968, 989, 998, 1010, 1017, 1027, 1041, 1051, 1065, 1126, 1134, 1158, 1186, 1200, 1212, 1226, 1230, 1243, 1289, 1312, 1321, 1334, 1351, 1368, 1418, 1444, 1453, 1458, 1486, 1495, 1497, 1502, 1509, 1553, 1627, 1664, 1690, 1698, 1775, 3004, 3041, 3061, 3108, 3130, 3140, 3151, 3152, 3164, 3172, 3173, 3173, 3182, 3191, 3235, 3252
Zero-point energy: 7.345 eV
Entropy at 298.15 K (vibrations below 60 cm^-1 counted as 60): 570.6 J/(mol K)
Rotational constants (GHz): 0.791, 0.224, 0.197

COC(=O)n1cccc1F, C6H6FNO2:

Frequencies (harmonic, cm-1): 53, 100, 153, 167, 182, 301, 310, 386, 408, 592, 600, 612, 686, 727, 778, 804, 830, 889, 889, 1014, 1031, 1083, 1172, 1189, 1216, 1236, 1278, 1362, 1399, 1469, 1488, 1498, 1510, 1555, 1655, 1810, 3072, 3158, 3190, 3262, 3279, 3302
Zero-point energy: 3.205 eV
Entropy at 298.15 K (vibrations below 60 cm^-1 counted as 60): 391.6 J/(mol K)
Rotational constants (GHz): 2.642, 1.101, 0.781